Heats of reaction, computed (gas phase, 298.15 K, from a machine-learned potential, ±2 kJ/mol):

reaction	type	reaction enthalpy (kJ/mol)	ΔG (kJ/mol)
C=CCC(N)=NC + chlorine (ClCl) = C=CCC(N)=NCCl + hydrogen chloride (Cl)	chlorination of a saturated carbon	-133	-130
C=CCC(N)=NC + hydrogen bromide (Br) = CN=C(N)CC(C)Br	addition of hydrogen bromide to the C=C bond	-82	-36
C=CCC(N)=NC + bromine (BrBr) = CN=C(N)CC(Br)CBr	addition of bromine to the C=C bond	-122	-73
C=CCC(N)=NC + methane (C) = propene (C=CC) + CN=C(C)N	exchange of groups with methane	11	2
C=CCC(N)=NC + water (O) = CN=C(N)CC(C)O	addition of water to the C=C bond	-68	-19
C=CCC(N)=NC + hydrogen ([H][H]) = CCCC(N)=NC	hydrogenation of the C=C bond	-123	-87
C=CCC(N)=NC + water (O) = CN=C(N)CCCO	addition of water to the C=C bond	-46	2
C=CCC(N)=NC + 1,3-butadiene (C=CC=C) = CN=C(N)CC1CC=CCC1	Diels-Alder reaction with 1,3-butadiene	-164	-102
C=CCCC(C=O)=NC + hydrogen chloride (Cl) = CN=C(C=O)CCC(C)Cl	addition of hydrogen chloride to the C=C bond	-78	-31
C=CCCC(C=O)=NC + hydrogen bromide (Br) = CN=C(C=O)CCCCBr	addition of hydrogen bromide to the C=C bond	-74	-25
C=CCCC(C=O)=NC + hydrogen bromide (Br) = CN=C(C=O)CCC(C)Br	addition of hydrogen bromide to the C=C bond	-85	-36
C=CCCC(C=O)=NC + water (O) = CN=C(C=O)CCCCO	addition of water to the C=C bond	-40	11
C=CCCC(C=O)=NC + hydrogen ([H][H]) = C=CCCC(C=O)NC	hydrogenation of the C=N bond	-84	-45
C=CCCC(C=O)=NC + chlorine (ClCl) = C=CC(Cl)CC(C=O)=NC + hydrogen chloride (Cl)	chlorination of a saturated carbon	-127	-123
C=CCCC(C=O)=NC + methylamine (CN) = C=CCCC(C=NC)=NC + water (O)	imine formation with methylamine	-27	-22
C=CCCC(C=O)=NC + hydrogen ([H][H]) = CCCCC(C=O)=NC	hydrogenation of the C=C bond	-125	-88
CC#CCC(CC)=NC + hydrogen ([H][H]) = CC#CCC(CC)NC	hydrogenation of the C=N bond	-89	-51
CC#CCC(CC)=NC + methane (C) = CC#CC + CCC(C)=NC	exchange of groups with methane	3	-3
CC#CCC(CC)=NC + chlorine (ClCl) = CC#CCC(CCCl)=NC + hydrogen chloride (Cl)	chlorination of a saturated carbon	-120	-115
CC#CCC(CC)=NC + methane (C) = CC#CCC + CCC=NC	exchange of groups with methane	17	8
CC#CCC(CC)=NC + chlorine (ClCl) = CCC(CC#CCCl)=NC + hydrogen chloride (Cl)	chlorination of a saturated carbon	-101	-98
CC#CCC(CC)=NC + hydrogen ([H][H]) = CC=CCC(CC)=NC	hydrogenation of the C#C bond to C=C	-162	-122
CC#CCC(CN)=NC + chlorine (ClCl) = CN=C(CN)CC#CCCl + hydrogen chloride (Cl)	chlorination of a saturated carbon	-100	-97
CC#CCC(CN)=NC + methane (C) = propyne (C#CC) + CCC(CN)=NC	exchange of groups with methane	23	22
CC#CCC(CN)=NC + hydrogen ([H][H]) = CC#CCC(CN)NC	hydrogenation of the C=N bond	-92	-51
CC#CCC(CN)=NC + hydrogen ([H][H]) = CC=CCC(CN)=NC	hydrogenation of the C#C bond to C=C	-165	-124
CC#CCC(CN)=NC + chlorine (ClCl) = CC#CC(Cl)C(CN)=NC + hydrogen chloride (Cl)	chlorination of a saturated carbon	-107	-103
CC#CCC(CN)=NC + methane (C) = CC#CCC=NC + ethylamine (CCN)	exchange of groups with methane	22	15
CC#CCC=NC + methane (C) = propyne (C#CC) + CCC=NC	exchange of groups with methane	22	21
CC#CCC=NC + hydrogen ([H][H]) = CC#CCCNC	hydrogenation of the C=N bond	-88	-51
CC#CCC=NC + hydrogen ([H][H]) = CC=CCC=NC	hydrogenation of the C#C bond to C=C	-164	-123
CC#CCC=NC + chlorine (ClCl) = CC#CC(Cl)C=NC + hydrogen chloride (Cl)	chlorination of a saturated carbon	-111	-109
CC#CCC=NC + chlorine (ClCl) = CC#CCC=NCCl + hydrogen chloride (Cl)	chlorination of a saturated carbon	-116	-114
CCC(C)=NC + chlorine (ClCl) = CCC(C)=NCCl + hydrogen chloride (Cl)	chlorination of a saturated carbon	-122	-119
CCC(C)=NC + hydrogen ([H][H]) = CCC(C)NC	hydrogenation of the C=N bond	-78	-39
CCC(C)=NC + chlorine (ClCl) = CN=C(C)C(C)Cl + hydrogen chloride (Cl)	chlorination of a saturated carbon	-127	-124
CCC(C)=NC + methane (C) = ethane (CC) + CN=C(C)C	exchange of groups with methane	11	8
CCC(C)=NC + methane (C) = CC=NC + propane (CCC)	exchange of groups with methane	20	17
CCC(CCl)=NC + hydrogen ([H][H]) = CCC(CCl)NC	hydrogenation of the C=N bond	-92	-54
CCC(CCl)=NC + methane (C) = propane (CCC) + CN=CCCl	exchange of groups with methane	20	12
CCC(CCl)=NC + water (O) = CCC(CO)=NC + hydrogen chloride (Cl)	exchange of chlorine for hydroxyl	7	10
CCC(CCl)=NC + methane (C) = CCC(C)=NC + chloromethane (CCl)	exchange of groups with methane	9	0
CCC(CCl)=NC + chlorine (ClCl) = CCC(CCl)=NCCl + hydrogen chloride (Cl)	chlorination of a saturated carbon	-119	-117
CCC(CCl)=NC + chlorine (ClCl) = CN=C(CCl)CCCl + hydrogen chloride (Cl)	chlorination of a saturated carbon	-119	-117
CCCC(C)=NC + chlorine (ClCl) = CCC(Cl)C(C)=NC + hydrogen chloride (Cl)	chlorination of a saturated carbon	-129	-126
CCCC(C)=NC + methane (C) = CC=NC + butane (CCCC)	exchange of groups with methane	20	16
CCCC(C)=NC + chlorine (ClCl) = CCCC(C)=NCCl + hydrogen chloride (Cl)	chlorination of a saturated carbon	-122	-119
CCCC(C)=NC + hydrogen ([H][H]) = CCCC(C)NC	hydrogenation of the C=N bond	-79	-40